**Proton affinities (calculated, isolated molecules, 298.15 K, ±0.5 kcal/mol)**

C#CC1CS1:

ion formed: atom, proton affinity (kcal/mol)
- C#CC1C[SH+]1: S, 192.5

N#CC1=CCCC1CO:

- [NH+]#CC1=CCCC1CO: N, 200.0
- N#CC1=CCCC1C[OH2+]: O, 192.0

CN(C)c1ccc2cc(C=O)oc2c1:

- CN(C)c1ccc2cc(C=[OH+])oc2c1: O, 224.5
- C[NH+](C)c1ccc2cc(C=O)oc2c1: N, 221.0